## Bonds broken and formed (calculated, isolated molecules, 298.15 K, bond dissociation enthalpies in kcal/mol, ±0.6 kcal/mol)

CS(=O)(=O)c1nc(C2CC2)c[nH]1 + O → CS(=O)(=O)O + c1nc(C2CC2)c[nH]1: ΔH -1.1 kcal/mol
  broken: S-C in CS(=O)(=O)c1nc(C2CC2)c[nH]1 85.4, O-H in O 118.6
  formed: S-O in CS(=O)(=O)O 90.4, C-H in c1nc(C2CC2)c[nH]1 114.7

CS(=O)(=O)c1nc(C=O)c[nH]1 + CCl → C + O=Cc1c[nH]c(S(=O)(=O)CCl)n1: ΔH 1.3 kcal/mol
  broken: H-C in CS(=O)(=O)c1nc(C=O)c[nH]1 104.7, C-Cl in CCl 83.6
  formed: H-C in C 104.7, C-Cl in O=Cc1c[nH]c(S(=O)(=O)CCl)n1 82.3

CS(=O)(=O)c1nc([N+](=O)[O-])c[nH]1 + ClCl → CS(=O)(=O)c1nc([N+](=O)[O-])c(Cl)[nH]1 + Cl: ΔH -22.2 kcal/mol
  broken: C-H in CS(=O)(=O)c1nc([N+](=O)[O-])c[nH]1 123.4, Cl-Cl in ClCl 57.8
  formed: C-Cl in CS(=O)(=O)c1nc([N+](=O)[O-])c(Cl)[nH]1 100.4, H-Cl in Cl 103.0

CSc1c[nH]c(C(C)(C)C)n1 + [H][H] → CC(C)(C)c1ncc[nH]1 + CS: ΔH -7.6 kcal/mol
  broken: C-S in CSc1c[nH]c(C(C)(C)C)n1 91.8, H-H in [H][H] 104.1
  formed: C-H in CC(C)(C)c1ncc[nH]1 117.4, S-H in CS 86.1